Distorted molecules: computed positions (Å) and forces (eV/Å, ±0.009); atoms in the order of the SMILES, hydrogens last

COc1ccc(/C=C(\O)CB(O)O)cc1

Energy above the relaxed shape: 0.210 eV

atom  x (Å)   y (Å)   z (Å)   Fx (eV/Å)  Fy (eV/Å)  Fz (eV/Å)
C1    1.177   -3.278  3.697   -0.014     0.019      -0.020
O2    0.116   -3.452  2.778   0.012      -0.017     0.024
C3    0.002   -2.527  1.790   -0.002     0.022      -0.013
C4    0.840   -1.428  1.636   -0.006     -0.004     -0.023
C5    0.628   -0.545  0.575   0.060      -0.025     0.014
C6    -0.414  -0.723  -0.332  -0.034     -0.050     -0.024
C7    -0.655  0.207   -1.449  -0.019     0.007      -0.105
C8    -0.703  1.541   -1.336  0.121      -0.297     0.984
O9    -0.538  2.144   -0.081  -0.447     3.802      -4.549
C10   -0.931  2.502   -2.451  0.015      0.159      0.296
B11   0.216   3.582   -2.628  0.018      0.030      0.022
O12   0.429   4.090   -3.873  0.023      0.009      0.002
O13   0.968   4.042   -1.591  -0.063     -0.050     0.001
C14   -1.237  -1.847  -0.161  0.006      0.028      -0.035
C15   -1.036  -2.735  0.878   -0.002     -0.025     0.012
H16   1.107   -4.106  4.394   -0.003     -0.007     0.009
H17   2.144   -3.307  3.192   0.002      -0.002     0.002
H18   1.079   -2.336  4.240   0.001      -0.010     -0.003
H19   1.665   -1.256  2.310   0.005      0.008      0.004
H20   1.322   0.275   0.437   -0.019     -0.003     0.010
H21   -0.860  -0.211  -2.424  0.004      -0.035     -0.033
H22   -0.474  1.538   0.565   0.319      -3.524     3.354
H23   -1.082  1.959   -3.382  0.013      -0.035     0.051
H24   -1.857  3.052   -2.249  0.007      0.011      -0.017
H25   1.115   4.761   -3.864  -0.017     -0.016     -0.001
H26   0.703   3.624   -0.765  0.016      -0.003     0.027
H27   -2.047  -2.018  -0.858  0.004      0.000      0.009
H28   -1.671  -3.600  1.006   0.000      0.007      0.005

C#C[C@@H]1C(=O)NC(=O)[C@H]1CC(C)=O

Energy above the relaxed shape: 0.367 eV

atom  x (Å)   y (Å)   z (Å)   Fx (eV/Å)  Fy (eV/Å)  Fz (eV/Å)
C1    -0.144  1.489   3.483   -0.020     -0.509     -0.635
C2    -0.092  0.709   2.563   0.012      -0.129     -0.147
C3    0.015   -0.195  1.402   -0.308     0.004      1.297
C4    0.783   -1.485  1.753   0.201      -1.295     1.661
O5    0.644   -2.171  2.766   0.256      1.258      -2.089
N6    1.680   -1.739  0.707   -2.293     2.723      0.989
C7    1.637   -0.729  -0.240  2.080      -1.205     -3.139
O8    2.267   -0.803  -1.320  -1.602     0.596      2.635
C9    0.748   0.414   0.233   -0.825     -1.876     -1.737
C10   -0.129  0.921   -0.925  0.135      0.864      0.987
C11   -0.973  -0.125  -1.595  -0.221     -0.868     0.193
C12   -1.776  0.321   -2.793  -0.286     -1.410     0.747
O13   -0.987  -1.280  -1.193  0.018      0.760      -0.247
H14   -0.226  2.155   4.291   -0.001     0.293      0.377
H15   -0.983  -0.531  1.110   0.074      0.042      -0.017
H16   2.222   -2.542  0.675   1.111      -1.500     -0.310
H17   1.414   1.158   0.533   0.926      1.419      0.616
H18   0.504   1.377   -1.678  0.176      0.054      -0.215
H19   -0.759  1.756   -0.535  0.180      -0.593     -0.342
H20   -2.316  1.207   -2.569  -0.534     0.761      0.152
H21   -1.114  0.524   -3.590  0.831      0.334      -0.937
H22   -2.441  -0.492  -3.102  0.087      0.277      0.161

C=C(/C=C\C(C)=O)c1ccccc1

Energy above the relaxed shape: 0.331 eV

atom  x (Å)   y (Å)   z (Å)   Fx (eV/Å)  Fy (eV/Å)  Fz (eV/Å)
C1    2.542   -0.879  -1.058  0.022      0.009      0.031
C2    1.247   -0.526  -1.002  0.405      0.077      -0.015
C3    0.332   -1.045  -2.030  2.647      0.571      0.666
C4    -0.951  -1.166  -1.893  -3.845     -1.470     -4.177
C5    -1.942  -0.940  -0.855  0.013      0.395      1.450
C6    -1.630  -1.463  0.527   -0.196     -0.119     0.139
O7    -3.000  -0.391  -1.087  0.066      -0.120     -0.259
C8    0.766   0.419   0.034   -0.010     -0.005     -0.010
C9    1.219   0.319   1.352   -0.001     0.009      -0.002
C10   0.779   1.211   2.322   0.019      -0.024     0.010
C11   -0.121  2.217   1.989   -0.022     0.020      -0.018
C12   -0.573  2.329   0.679   -0.003     0.011      0.017
C13   -0.134  1.437   -0.291  0.022      -0.023     -0.004
H14   2.900   -1.556  -1.823  -0.002     0.018      0.007
H15   3.263   -0.495  -0.350  0.005      -0.013     -0.002
H16   0.817   -1.321  -2.959  -0.187     -0.063     0.007
H17   -1.507  -1.517  -2.888  1.093      0.714      2.126
H18   -1.722  -0.653  1.249   -0.005     0.003      0.001
H19   -2.382  -2.215  0.765   0.002      -0.012     0.052
H20   -0.642  -1.908  0.597   -0.021     0.008      -0.011
H21   1.897   -0.480  1.620   -0.003     -0.003     0.001
H22   1.128   1.111   3.340   0.004      0.000      0.001
H23   -0.471  2.906   2.746   0.001      -0.004     -0.004
H24   -1.273  3.108   0.411   -0.002     0.006      -0.004
H25   -0.494  1.527   -1.306  -0.007     0.015      0.000

C#CC/C=C\[C@@H](O)C(=C)C

Energy above the relaxed shape: 4.356 eV

atom  x (Å)   y (Å)   z (Å)   Fx (eV/Å)  Fy (eV/Å)  Fz (eV/Å)
C1    -1.487  3.206   1.168   2.183      -5.817     -10.775
C2    -1.283  2.625   0.015   -1.209     4.273      8.849
C3    -0.924  1.786   -1.028  0.575      -0.389     -5.872
C4    0.624   1.370   -1.217  -7.268     -5.705     1.824
C5    0.941   0.036   -1.103  8.131      10.091     -0.886
C6    0.230   -1.032  -0.786  -0.309     -7.760     2.639
O7    0.614   -2.176  -1.604  0.321      2.156      -3.537
C8    0.397   -1.576  0.676   -2.836     4.013      -0.828
C9    1.061   -2.655  0.927   1.216      -2.951     2.259
C10   -0.400  -0.646  1.685   9.091      -2.427     3.289
H11   -1.683  3.698   1.976   -1.088     2.682      4.198
H12   -1.165  2.405   -2.070  0.502      -1.287     2.280
H13   -1.640  0.940   -1.143  0.737      0.366      0.375
H14   1.151   2.176   -1.344  3.687      3.728      -0.719
H15   2.141   0.186   -1.026  -2.403     -1.973     -0.355
H16   -0.742  -0.914  -1.027  -3.519     0.654      -0.052
H17   0.665   -1.686  -2.531  0.039      -2.137     2.506
H18   1.492   -3.349  0.198   -0.133     0.766      0.079
H19   1.143   -3.017  2.000   -0.169     0.566      -1.366
H20   -1.361  -0.711  1.622   -5.768     0.213      -0.899
H21   -0.127  -1.101  2.800   -0.762     0.995      -2.615
H22   0.126   0.321   1.735   -1.018     -0.058     -0.394